Calculated reaction enthalpies from bond strengths (gas phase, 298.15 K, bond dissociation enthalpies in kJ/mol, from a machine-learned potential, ±2 kJ/mol):

N=C(CCl)CC1CC1 + OO → N=C(O)CC1CC1 + OCCl: ΔH -279.2 kJ/mol
  broken: C-C in N=C(CCl)CC1CC1 378.6, O-O in OO 209.5
  formed: C-O in N=C(O)CC1CC1 471.6, C-O in OCCl 395.7

C=CCCCCc1ccccc1 + F → Fc1ccccc1 + C=CCCCC: ΔH 46.6 kJ/mol
  broken: C-C in C=CCCCCc1ccccc1 430.1, F-H in F 570.3
  formed: C-F in Fc1ccccc1 529.5, C-H in C=CCCCC 424.3

CC(=O)Oc1nccc(C2CC2)n1 + Cl → CCl + O=COc1nccc(C2CC2)n1: ΔH 64.0 kJ/mol
  broken: C-C in CC(=O)Oc1nccc(C2CC2)n1 396.4, Cl-H in Cl 431.1
  formed: C-Cl in CCl 349.7, C-H in O=COc1nccc(C2CC2)n1 413.8

COC1CCCNC1 + N → CON + C1CCNCC1: ΔH 163.6 kJ/mol
  broken: O-C in COC1CCCNC1 365.5, N-H in N 448.6
  formed: O-N in CON 231.3, C-H in C1CCNCC1 419.2